Conformers of N[C@@H]1CCOC[C@@H](N)CC1 (computed, gas phase, atoms numbered as in the SMILES, hydrogens last, from a machine-learned potential, ±0.1 kcal/mol)

conformer	shape	ΔE (kcal/mol)
1	H11-N1-C2-C3 -57°; C6-C7-N8-H21 172°	0.00
2	H11-N1-C2-C3 -59°; C6-C7-N8-H21 51°	0.28
3	H11-N1-C2-C3 68°; C6-C7-N8-H21 51°	1.54
4	H11-N1-C2-C3 -59°; C6-C7-N8-H21 -51°	1.64
5	H11-N1-C2-C3 -177°; C6-C7-N8-H21 58°	1.64